Bonds broken and formed (calculated, isolated molecules, 298.15 K, bond dissociation enthalpies in kJ/mol, ±2 kJ/mol):

O=C1CC([N+](=O)[O-])C(=O)O1 + OO → O + O=C1OC(=O)C([N+](=O)[O-])C1O; broken H-C in O=C1CC([N+](=O)[O-])C(=O)O1 407.1, O-O in OO 209.5; formed H-O in O 496.4, C-O in O=C1OC(=O)C([N+](=O)[O-])C1O 375.2; ΔH 616.6 - 871.6 = -255.0 kJ/mol